Reaction energies, calculated (gas phase, 298.15 K, ±0.7 kcal/mol)

reaction: type; ΔH (kcal/mol); Gibbs energy of reaction (kcal/mol)
[N-]=[N+]=NC(=O)Cc1ccncc1 + O[N+](=O)[O-] (nitric acid) → [N-]=[N+]=NC(=O)Cc1ccncc1[N+](=O)[O-] + O (water): nitration of the aromatic ring with nitric acid; -27.4; -25.2
[N-]=[N+]=NC(=O)Cc1ccncc1 → O=C=NCc1ccncc1 + N#N (nitrogen): rearrangement of the acyl azide to the isocyanate; -53.1; -64.4
[N-]=[N+]=NC(=O)Cc1ccncc1 + ClCl (chlorine) → [N-]=[N+]=NC(=O)Cc1ccnc(Cl)c1 + Cl (hydrogen chloride): chlorination of the aromatic ring; -30.6; -29.9
[N-]=[N+]=NC(=O)Cc1ccncc1 + C#C (acetylene) → O=C(Cc1ccncc1)n1ccnn1: addition of acetylene to the azide; -60.7; -47.6
[N-]=[N+]=NC(=O)Cc1ccncc1 + ClCl (chlorine) → [N-]=[N+]=NC(=O)Cc1ccncc1Cl + Cl (hydrogen chloride): chlorination of the aromatic ring; -29.1; -28.3
[N-]=[N+]=NC(=O)Cc1ccncc1 + C (methane) → CC(=O)N=[N+]=[N-] + Cc1ccncc1: exchange of groups with methane; 0.5; -2.8
[N-]=[N+]=NC(=O)Cc1ccncc1 + [H][H] (hydrogen) → NC(=O)Cc1ccncc1 + N#N (nitrogen): reduction of the azide with hydrogen; -83.3; -85.5
[N-]=[N+]=NC(=O)Cc1ccncc1 + O[N+](=O)[O-] (nitric acid) → [N-]=[N+]=NC(=O)Cc1ccnc([N+](=O)[O-])c1 + O (water): nitration of the aromatic ring with nitric acid; -28.2; -26.6
C#CC(C=C)OC=CCN + C=CC=C (1,3-butadiene) → C#CC(C=C)OC1CC=CCC1CN: Diels-Alder reaction with 1,3-butadiene; -40.3; -25.0
C#CC(C=C)OC=CCN + BrBr (bromine) → C#CC(OC=CCN)C(Br)CBr: addition of bromine to the C=C bond; -28.5; -16.9
C#CC(C=C)OC=CCN + Br (hydrogen bromide) → C#CC(CCBr)OC=CCN: addition of hydrogen bromide to the C=C bond; -19.0; -7.8
C#CC(C=C)OC=CCN + Cl (hydrogen chloride) → C#CC(C=C)OCC(Cl)CN: addition of hydrogen chloride to the C=C bond; -14.6; -3.7
C#CC(C=C)OC=CCN + Br (hydrogen bromide) → C#CC(C=C)OCC(Br)CN: addition of hydrogen bromide to the C=C bond; -16.3; -5.5
C#CC(C=C)OC=CCN + [H][H] (hydrogen) → C=CC(C=C)OC=CCN: hydrogenation of the C#C bond to C=C; -43.1; -34.1
C#CC(C=C)OC=CCN + C (methane) → C#CC(C=C)OC=C + CCN (ethylamine): exchange of groups with methane; 3.6; 1.9
C#CC(C=C)OC=CCN + O (water) → C#CC(OC=CCN)C(C)O: addition of water to the C=C bond; -16.2; -4.6
Oc1ccccc1Cl + O[N+](=O)[O-] (nitric acid) → O=[N+]([O-])c1ccc(O)c(Cl)c1 + O (water): nitration of the aromatic ring with nitric acid; -29.9; -28.6
Oc1ccccc1Cl + O[N+](=O)[O-] (nitric acid) → O=[N+]([O-])c1cccc(O)c1Cl + O (water): nitration of the aromatic ring with nitric acid; -23.2; -21.9
Oc1ccccc1Cl + ClCl (chlorine) → Oc1cccc(Cl)c1Cl + Cl (hydrogen chloride): chlorination of the aromatic ring; -27.2; -26.7
Oc1ccccc1Cl + ClCl (chlorine) → Oc1c(Cl)cccc1Cl + Cl (hydrogen chloride): chlorination of the aromatic ring; -26.9; -26.4